## Tautomers, computed (isolated molecules, 298.15 K, ±1.6 kJ/mol)

tautomer A: tautomer B; ΔH (A to B) (kJ/mol); ΔG (A to B) (kJ/mol)
N=C(O)C1(NO)CC1O: NC(=O)C1(NO)CC1O; -60.2; -60.6
C=CCC(N=O)C(F)F: C=CCC(=NO)C(F)F; -70.3; -68.5
COCOC(O)=CCN: COCOC(=O)CCN; -89.9; -91.3
N#CC1=C(O)NC1: N#CC1CNC1=O; -96.6; -97.6
N#CC1CN=C1O: N#CC1CNC1=O; -64.8; -66.3
C=CC=C(O)COC: C=CCC(=O)COC; -13.3; -18.4
CC=CC(O)=COC: C=CCC(=O)COC; -4.8; -7.3
C=CCC(O)=COC: C=CCC(=O)COC; -30.2; -32.2
CC=CC(=O)COC: C=CCC(=O)COC; 16.0; 14.5
CC(O)=CC(=O)CF: CC(=O)CC(=O)CF; 16.4; 12.1
C=C(O)C=C(O)CF: CC(=O)CC(=O)CF; -60.9; -65.3
CC(O)=CC(O)=CF: CC(=O)CC(=O)CF; -55.4; -59.4
CC(=O)C=C(O)CF: CC(=O)CC(=O)CF; 13.9; 10.6
COC(O)=C(C)O: COC(=O)C(C)O; -112.0; -110.7
COC(O)C(C)=O: COC(=O)C(C)O; -56.8; -55.2
C=C(O)C(O)OC: COC(=O)C(C)O; -104.8; -106.9
C#CC(N)C(O)=NCC: C#CC(N)C(=O)NCC; -59.3; -60.7
C#CC(N)=C(O)NCC: C#CC(N)C(=O)NCC; -60.7; -61.6
C#CC(=N)C(O)NCC: C#CC(N)C(=O)NCC; -83.2; -84.2
C=C(O)OC(C)C1CC1: CC(=O)OC(C)C1CC1; -111.4; -114.1
CC(O)=NCOCC=O: CC(=O)NCOCC=O; -59.7; -57.4
CC(O)=NCOC=CO: CC(=O)NCOCC=O; -83.0; -81.9
C=C(O)NCOCC=O: CC(=O)NCOCC=O; -108.3; -104.5
C=C(O)NCOC=CO: CC(=O)NCOCC=O; -132.5; -136.8
COC(O)=C(F)Cl: COC(=O)C(F)Cl; -119.8; -118.7
NN=c1nn[nH]n1CO: NNc1nnnn1CO; -110.3; -109.7
N=NC1=NNNN1CO: NNc1nnnn1CO; -197.6; -197.7
NN=c1[nH]nnn1CO: NNc1nnnn1CO; -28.9; -24.9